Relaxed molecules: calculated positions (Å); atoms in the order of the SMILES, hydrogens last

O/C(=C/C(F)F)C1CC1

Bonds of each atom but hydrogen, with their lengths:
O1: C2 1.360, H10 0.960
C2: O1 1.360, C3 1.342, C7 1.468
C3: C2 1.342, C4 1.484, H11 1.082
C4: C3 1.484, F5 1.369, F6 1.368, H12 1.088
F5: C4 1.369
F6: C4 1.368
C7: C2 1.468, C8 1.510, C9 1.510, H13 1.077
C8: C7 1.510, C9 1.494, H14 1.078, H15 1.079
C9: C7 1.510, C8 1.494, H16 1.079, H17 1.079

Angles: O1–C2–C3 122°, O1–C2–C7 112°, C3–C2–C7 126°, C2–C3–C4 124°, C3–C4–F5 112°, C3–C4–F6 112°, F5–C4–F6 105°, C2–C7–C8 119°, C2–C7–C9 119°, C8–C7–C9 59°, C7–C8–C9 60°, C7–C9–C8 60°

17
O/C(=C/C(F)F)C1CC1
O -0.914 0.777 -1.547
C -0.209 -0.056 -0.736
C 0.289 -1.222 -1.176
C 1.073 -2.160 -0.334
F 0.377 -2.576 0.769
F 2.216 -1.589 0.154
C -0.071 0.474 0.626
C -1.197 1.287 1.219
C 0.076 1.963 0.827
H -0.969 0.387 -2.423
H 0.131 -1.520 -2.204
H 1.367 -3.052 -0.884
H 0.475 -0.163 1.302
H -2.059 1.455 0.594
H -1.398 1.135 2.268
H 0.755 2.279 1.604
H 0.055 2.579 -0.059

CC(=O)NCSCS

Bonds of each atom but hydrogen, with their lengths:
C1: C2 1.507, H9 1.089, H10 1.088, H11 1.085
C2: C1 1.507, O3 1.222, N4 1.360
O3: C2 1.222
N4: C2 1.360, C5 1.440, H12 1.005
C5: N4 1.440, S6 1.806, H13 1.088, H14 1.088
S6: C5 1.806, C7 1.808
C7: S6 1.808, S8 1.807, H15 1.087, H16 1.087
S8: C7 1.807, H17 1.341

Angles: C1–C2–O3 122°, C1–C2–N4 116°, O3–C2–N4 123°, C2–N4–C5 122°, N4–C5–S6 114°, C5–S6–C7 100°, S6–C7–S8 117°

17
CC(=O)NCSCS
C 2.485 -0.318 0.475
C 1.011 -0.626 0.413
O 0.345 -0.784 1.425
N 0.480 -0.712 -0.836
C -0.932 -0.879 -1.066
S -1.793 0.631 -1.556
C -1.700 1.554 -0.004
S -2.600 0.864 1.403
H 2.608 0.703 0.833
H 2.984 -0.420 -0.486
H 2.945 -0.982 1.200
H 1.058 -0.455 -1.617
H -1.377 -1.269 -0.153
H -1.101 -1.584 -1.877
H -0.661 1.710 0.275
H -2.140 2.523 -0.224
H -1.611 0.047 1.793

C=C(C)/C=C\C=C\C(F)(F)F

Bonds of each atom but hydrogen, with their lengths:
C1: C2 1.344, H12 1.080, H13 1.081
C2: C1 1.344, C3 1.502, C4 1.460
C3: C2 1.502, H14 1.090, H15 1.089, H16 1.088
C4: C2 1.460, C5 1.351, H17 1.084
C5: C4 1.351, C6 1.450, H18 1.084
C6: C5 1.450, C7 1.338, H19 1.078
C7: C6 1.338, C8 1.488, H20 1.081
C8: C7 1.488, F9 1.336, F10 1.342, F11 1.341
F9: C8 1.336
F10: C8 1.342
F11: C8 1.341

Angles: C1–C2–C3 120°, C1–C2–C4 118°, C3–C2–C4 122°, C2–C4–C5 132°, C4–C5–C6 129°, C5–C6–C7 122°, C6–C7–C8 123°, C7–C8–F9 113°, C7–C8–F10 111°, C7–C8–F11 111°, F9–C8–F10 107°, F9–C8–F11 107°, F10–C8–F11 106°

20
C=C(C)/C=C\C=C\C(F)(F)F
C -3.069 -0.861 -1.355
C -1.835 -0.628 -0.876
C -0.731 -1.613 -1.134
C -1.626 0.598 -0.111
C -0.527 1.103 0.490
C 0.816 0.559 0.554
C 1.803 1.198 1.192
C 3.189 0.664 1.273
F 3.333 -0.508 0.648
F 3.568 0.482 2.547
F 4.073 1.515 0.731
H -3.290 -1.750 -1.927
H -3.878 -0.165 -1.180
H 0.090 -1.152 -1.683
H -0.327 -2.009 -0.203
H -1.107 -2.447 -1.722
H -2.523 1.200 -0.017
H -0.654 2.051 1.001
H 1.038 -0.383 0.080
H 1.653 2.146 1.690

N#Cc1ccc([C@@H](Cl)Cc2ccco2)cc1

Bonds of each atom but hydrogen, with their lengths:
N1: C2 1.158
C2: N1 1.158, C3 1.435
C3: C2 1.435, C4 1.394, C16 1.397
C4: C3 1.394, C5 1.388, H17 1.080
C5: C4 1.388, C6 1.393, H18 1.081
C6: C5 1.393, C7 1.504, C15 1.395
C7: C6 1.504, Cl8 1.793, C9 1.532, H19 1.087
Cl8: C7 1.793
C9: C7 1.532, C10 1.483, H20 1.090, H21 1.089
C10: C9 1.483, C11 1.356, O14 1.365
C11: C10 1.356, C12 1.432, H22 1.076
C12: C11 1.432, C13 1.353, H23 1.076
C13: C12 1.353, O14 1.363, H24 1.074
O14: C10 1.365, C13 1.363
C15: C6 1.395, C16 1.386, H25 1.080
C16: C3 1.397, C15 1.386, H26 1.080

Angles: N1–C2–C3 180°, C2–C3–C4 120°, C2–C3–C16 120°, C4–C3–C16 120°, C3–C4–C5 120°, C4–C5–C6 121°, C5–C6–C7 119°, C5–C6–C15 119°, C7–C6–C15 122°, C6–C7–Cl8 112°, C6–C7–C9 112°, Cl8–C7–C9 109°, C7–C9–C10 111°, C9–C10–C11 134°, C9–C10–O14 116°, C11–C10–O14 110°, C10–C11–C12 106°, C11–C12–C13 106°, C12–C13–O14 111°, C10–O14–C13 107°, C6–C15–C16 120°, C3–C16–C15 120°

26
N#Cc1ccc([C@@H](Cl)Cc2ccco2)cc1
N -0.292 -5.323 -0.129
C -0.221 -4.210 0.183
C -0.130 -2.830 0.565
C -1.222 -1.984 0.376
C -1.125 -0.649 0.743
C 0.052 -0.149 1.295
C 0.151 1.324 1.581
Cl 0.950 1.639 3.155
C 0.918 2.070 0.484
C 0.281 1.872 -0.841
C 0.669 1.248 -1.981
C -0.435 1.340 -2.889
C -1.410 2.006 -2.228
O -0.994 2.342 -0.974
C 1.139 -1.003 1.484
C 1.052 -2.338 1.123
H -2.134 -2.371 -0.055
H -1.966 0.013 0.589
H -0.848 1.743 1.672
H 0.957 3.128 0.745
H 1.940 1.695 0.442
H 1.621 0.776 -2.148
H -0.492 0.961 -3.894
H -2.403 2.319 -2.491
H 2.048 -0.623 1.927
H 1.891 -3.003 1.269